Enthalpies of homolysis (computed, isolated molecules, 298.15 K, ±0.5 kcal/mol)

**Nc1ccc(CP)cc1**

bond	radicals formed	enthalpy of homolysis (kcal/mol)
C-H	Nc1[c]cc(CP)cc1 + [H]	113.1
C-H	Nc1c[c]c(CP)cc1 + [H]	112.5
C-N	[NH2] + PCc1cc[c]cc1	103.9
C-C	Nc1cc[c]cc1 + [CH2]P	99.7
N-H	[NH]c1ccc(CP)cc1 + [H]	89.6
C-H	Nc1ccc([CH]P)cc1 + [H]	85.8
P-H	Nc1ccc(C[PH])cc1 + [H]	81.3
C-P	[CH2]c1ccc(N)cc1 + [PH2]	58.1

**C=C(C=CP(C)C)c1ccc(F)cc1**

bond	radicals formed	enthalpy of homolysis (kcal/mol)
C-F	C=C(C=CP(C)C)c1cc[c]cc1 + [F]	126.6
C-H	C=C(C=CP(C)C)c1c[c]c(F)cc1 + [H]	115.1
C-H	C=C(C=CP(C)C)c1[c]cc(F)cc1 + [H]	113.4
C-H	[CH]=C(C=CP(C)C)c1ccc(F)cc1 + [H]	112.7
C-C	C=[C]c1ccc(F)cc1 + [CH]=CP(C)C	106.9
C-C	C=[C]C=CP(C)C + Fc1cc[c]cc1	105.3
C-H	C=C(C=[C]P(C)C)c1ccc(F)cc1 + [H]	101.8
C-H	C=C([C]=CP(C)C)c1ccc(F)cc1 + [H]	99.5
C-H	[CH2]P(C)C=CC(=C)c1ccc(F)cc1 + [H]	97.8
C-P	[CH]=CC(=C)c1ccc(F)cc1 + C[P]C	85.5
C-P	C=C(C=C[P]C)c1ccc(F)cc1 + [CH3]	68.2

**C=CC([SiH3])NC=CCl**

bond	radicals formed	enthalpy of homolysis (kcal/mol)
C-H	C=CC([SiH3])NC=[C]Cl + [H]	113.1
C-H	[CH]=CC([SiH3])NC=CCl + [H]	111.6
C-H	C=[C]C([SiH3])NC=CCl + [H]	107.8
C-H	C=CC([SiH3])N[C]=CCl + [H]	107.3
C-N	C=CC([NH])[SiH3] + [CH]=CCl	98.5
C-Cl	[CH]=CNC([SiH3])C=C + [Cl]	98.0
Si-H	C=CC([SiH2])NC=CCl + [H]	92.5
C-C	[CH]=C + [SiH3][CH]NC=CCl	86.0
N-H	C=CC([SiH3])[N]C=CCl + [H]	83.8
C-H	C=C[C]([SiH3])NC=CCl + [H]	76.3
C-Si	C=C[CH]NC=CCl + [SiH3]	60.7
C-N	C=C[CH][SiH3] + [NH]C=CCl	53.5

**C#CCS(=O)(=O)NCN**

bond	radicals formed	enthalpy of homolysis (kcal/mol)
C-H	[C]#CCS(=O)(=O)NCN + [H]	134.1
C-C	[C]#C + [CH2]S(=O)(=O)NCN	125.5
N-H	C#CCS(=O)(=O)NC[NH] + [H]	102.1
N-H	C#CCS(=O)(=O)[N]CN + [H]	101.9
C-H	C#CCS(=O)(=O)N[CH]N + [H]	94.3
C-H	C#C[CH]S(=O)(=O)NCN + [H]	90.5
C-N	C#CCS([NH])(=O)=O + [CH2]N	86.1
C-N	C#CCS(=O)(=O)N[CH2] + [NH2]	85.7
N-S	C#CC[S](=O)=O + [NH]CN	75.5
C-S	C#C[CH2] + NCN[S](=O)=O	60.0